Reaction enthalpies from bond strengths, computed (isolated molecules, 298.15 K, bond dissociation enthalpies in kJ/mol, ±2 kJ/mol)

CCCNc1cccc(SC)c1 + hydrogen ([H][H]) → CCCN + methylthiobenzene (CSc1ccccc1)
Broken: N-C in CCCNc1cccc(SC)c1 420.3, H-H in hydrogen ([H][H]) 435.4
Formed: N-H in CCCN 415.7, C-H in methylthiobenzene (CSc1ccccc1) 466.4
ΔH = 855.7 - 882.1 = -26.4 kJ/mol